Bond lengths and angles (calculated, gas phase, atoms numbered as in the SMILES, hydrogens last)

O=CCC(=O)SCC1CC1:

| bond | length (Å) |
| --- | --- |
| O1=C2 | 1.204 |
| C2-C3 | 1.514 |
| C3-C4 | 1.513 |
| C4=O5 | 1.209 |
| C4-S6 | 1.762 |
| S6-C7 | 1.812 |
| C7-C8 | 1.500 |
| C8-C9 | 1.504 |
| C9-C10 | 1.505 |
| C10-C8 | 1.501 |

| angle | value (degrees) |
| --- | --- |
| O1-C2-C3 | 123.0 |
| C2-C3-C4 | 110.2 |
| C3-C4-O5 | 122.0 |
| C3-C4-S6 | 113.1 |
| O5-C4-S6 | 124.9 |
| C4-S6-C7 | 100.4 |
| S6-C7-C8 | 113.1 |
| C7-C8-C9 | 118.3 |
| C7-C8-C10 | 119.3 |
| C9-C8-C10 | 60.1 |
| C8-C9-C10 | 59.8 |
| C9-C10-C8 | 60.0 |

O[C@]12CS[C@H]3CCC[C@@H]3[C@H]1CCO2:

| bond | length (Å) |
| --- | --- |
| O1-C2 | 1.421 |
| C2-C3 | 1.522 |
| C3-S4 | 1.804 |
| S4-C5 | 1.798 |
| C5-C6 | 1.524 |
| C6-C7 | 1.547 |
| C7-C8 | 1.547 |
| C8-C9 | 1.531 |
| C9-C10 | 1.520 |
| C10-C11 | 1.532 |
| C11-C12 | 1.534 |
| C12-O13 | 1.437 |
| C10-C2 | 1.530 |
| O13-C2 | 1.400 |
| C9-C5 | 1.523 |

| angle | value (degrees) |
| --- | --- |
| O1-C2-C3 | 108.3 |
| O1-C2-C10 | 105.6 |
| O1-C2-O13 | 110.2 |
| C3-C2-C10 | 117.9 |
| C3-C2-O13 | 109.4 |
| C10-C2-O13 | 105.3 |
| C2-C3-S4 | 115.6 |
| C3-S4-C5 | 95.4 |
| S4-C5-C6 | 114.0 |
| S4-C5-C9 | 111.6 |
| C6-C5-C9 | 103.2 |
| C5-C6-C7 | 104.1 |
| C6-C7-C8 | 106.0 |
| C7-C8-C9 | 104.8 |

O[C@]12CS[C@H]3CCC[C@@H]3[C@@H]1CCO2:

| bond | length (Å) |
| --- | --- |
| O1-C2 | 1.419 |
| C2-C3 | 1.522 |
| C3-S4 | 1.837 |
| S4-C5 | 1.803 |
| C5-C6 | 1.520 |
| C6-C7 | 1.556 |
| C7-C8 | 1.552 |
| C8-C9 | 1.526 |
| C9-C10 | 1.528 |
| C10-C11 | 1.525 |
| C11-C12 | 1.537 |
| C12-O13 | 1.445 |
| C10-C2 | 1.522 |
| O13-C2 | 1.404 |
| C9-C5 | 1.527 |

| angle | value (degrees) |
| --- | --- |
| O1-C2-C3 | 111.6 |
| O1-C2-C10 | 108.2 |
| O1-C2-O13 | 109.2 |
| C3-C2-C10 | 114.1 |
| C3-C2-O13 | 109.4 |
| C10-C2-O13 | 104.0 |
| C2-C3-S4 | 113.3 |
| C3-S4-C5 | 98.8 |
| S4-C5-C6 | 117.2 |
| S4-C5-C9 | 112.5 |
| C6-C5-C9 | 102.2 |
| C5-C6-C7 | 102.2 |
| C6-C7-C8 | 106.4 |
| C7-C8-C9 | 102.5 |